# Isomers (calculated, isolated molecules, 298.15 K)

## C7H9NO3S2 (±2 kJ/mol)

isomer,enthalpy above the lowest of these (kJ/mol)
CSc1cc(O)nc(S(C)(=O)=O)c1,0
CSc1cccnc1OS(C)(=O)=O,14
O=S(=O)(NCS)c1cccc(O)c1,24
CCS(=O)(=O)c1nsc(C=O)c1C,62
CS(=O)(=O)C[C@@H](N=O)c1cccs1,249

## C6H10O3 (±1.7 kJ/mol)

isomer,enthalpy above the lowest of these (kJ/mol)
O=C[C@@]1(O)CCCCO1,0
C1C[C@@H]2COCO[C@@H]2O1,48
COCC(=O)[C@@H]1CCO1,169

## C9H12O2 (±0.9 kJ/mol)

isomer,enthalpy above the lowest of these (kJ/mol)
C=CC/C=C/O[C@@H](C=C)C=O,0
C=CC/C=C\O[C@@H](C=C)C=O,2

## C7H9ClO2S (±0.9 kJ/mol)

isomer,enthalpy above the lowest of these (kJ/mol)
CS(=O)(=O)/C=C/C=C/C=C\Cl,0
CS(=O)(=O)/C=C/C=C/C=C/Cl,1
CS(=O)(=O)/C=C/C=C\C=C/Cl,6
CS(=O)(=O)/C=C/C=C\C=C\Cl,8

## C6H5BrN2O2 (±2 kJ/mol)

isomer,enthalpy above the lowest of these (kJ/mol)
NC(=O)c1cc(O)cc(Br)n1,0
CC(=O)Oc1nccc(Br)n1,60
CC(=O)Oc1ncc(Br)cn1,70
COC(=O)c1ccnc(Br)n1,96

## C16H20N2O4S (±1.4 kJ/mol)

isomer,enthalpy above the lowest of these (kJ/mol)
COC(=O)[C@@H]1[C@@H]2NCSC[C@@H]2C[C@H]1C(=O)Cc1cccnc1O,0
COC(=O)[C@@H]1[C@H]2NCSC[C@@H]2C[C@H]1C(=O)Cc1cccnc1O,6
COC(=O)[C@@H]1[C@@H]2NCSC[C@@H]2C[C@@H]1C(=O)Cc1cccnc1O,6
COC(=O)[C@@H]1[C@@H]2NCSC[C@H]2C[C@@H]1C(=O)Cc1cccnc1O,10

## C11H13N2OP (±3 kJ/mol)

isomer,enthalpy above the lowest of these (kJ/mol)
CP(C)c1cc(Oc2ccccc2)n[nH]1,0
CP(C)c1[nH]cc2cccc(/C=N/O)c12,79

## C8H12NO2P (±0.9 kJ/mol)

isomer,enthalpy above the lowest of these (kJ/mol)
CP(C)/C=C/C=C/C=C/[N+](=O)[O-],0
CP(C)/C=C/C=C\C=C\[N+](=O)[O-],11
CP(C)/C=C/C=C/C=C\[N+](=O)[O-],13
CP(C)/C=C/C=C\C=C/[N+](=O)[O-],18